Calculated enthalpies of isomers (gas phase, 298.15 K, from a machine-learned potential, ±0.9 kJ/mol):

C19H37NO2Si:

isomer: ΔH relative to the lowest isomer listed (kJ/mol)
- C[Si](C)(C)[C@H](N)[C@H]1CCO[C@@H]1OC[C@H]1CCC[C@H]2CCCC[C@H]21: 9
- C[Si](C)(C)[C@H](N)[C@H]1CCO[C@H]1OC[C@@H]1CCC[C@H]2CCCC[C@H]21: 7
- C[Si](C)(C)[C@H](N)[C@@H]1CCO[C@H]1OC[C@@H]1CCC[C@@H]2CCCC[C@H]21: 6
- C[Si](C)(C)[C@H](N)[C@H]1CCO[C@@H]1OC[C@H]1CCC[C@H]2CCCC[C@@H]21: 0

C8H11NOS:

- C#C/C=C/N[C@H](C=C)[S@@](C)=O: 8
- C#C/C=C/N[C@H](C=C)[S@](C)=O: 7
- C#C/C=C\N[C@H](C=C)[S@@](C)=O: 1
- C#C/C=C\N[C@H](C=C)[S@](C)=O: 0

C5H12FNSi:

- C[Si](C)(C)[C@H]1N[C@@H]1F: 2
- C[Si](C)(C)[C@H]1N[C@H]1F: 0